Calculated positions (Å), relaxed positions (Å), forces (eV/Å, ±0.009) and work on the way back, half of force times distance (eV), a distorted molecule. Atoms in the order of the SMILES, hydrogens last

C=C(CO/C=C/c1ccc(F)cc1)C(=O)OC:

{"atoms": ["C", "C", "C", "O", "C", "C", "C", "C", "C", "C", "F", "C", "C", "C", "O", "O", "C", "H", "H", "H", "H", "H", "H", "H", "H", "H", "H", "H", "H", "H"],
 "positions": [[-3.339, -2.106, -0.014], [-2.124, -1.897, -0.033], [-1.075, -0.955, 0.124], [-1.702, 0.241, 0.138], [-0.573, 1.337, 0.123], [0.693, 1.166, 0.09], [1.652, 2.435, 0.073], [2.933, 2.145, 0.661], [3.832, 3.332, 0.717], [3.197, 4.524, 0.087], [4.162, 5.588, 0.286], [2.048, 4.768, -0.213], [1.086, 3.737, -0.284], [-1.601, -3.534, -0.124], [-0.256, -3.556, -0.193], [-2.521, -4.349, -0.336], [-2.168, -5.86, -0.55], [-3.768, -0.753, 0.095], [-4.226, -2.622, -0.282], [-0.306, -1.198, 0.932], [-0.328, -1.34, -0.83], [-1.282, 2.298, 0.216], [1.185, 0.287, 0.056], [2.995, 1.382, 0.962], [4.743, 3.124, 1.119], [1.817, 5.716, -0.576], [0.145, 3.763, -0.707], [-3.008, -6.316, -0.393], [-1.566, -6.061, 0.552], [-1.5, -5.968, -1.375]],
 "relaxed_positions": [[-3.373, -1.715, -0.095], [-2.076, -2.028, -0.1], [-0.963, -1.03, -0.02], [-1.513, 0.269, 0.056], [-0.62, 1.287, 0.097], [0.716, 1.198, 0.096], [1.599, 2.37, 0.133], [2.9, 2.225, 0.625], [3.774, 3.304, 0.694], [3.332, 4.538, 0.262], [4.17, 5.588, 0.318], [2.058, 4.725, -0.244], [1.202, 3.635, -0.313], [-1.595, -3.429, -0.198], [-0.421, -3.716, -0.228], [-2.579, -4.335, -0.253], [-2.124, -5.689, -0.367], [-3.684, -0.684, -0.028], [-4.12, -2.488, -0.158], [-0.342, -1.232, 0.857], [-0.319, -1.118, -0.899], [-1.136, 2.235, 0.144], [1.201, 0.232, 0.101], [3.231, 1.253, 0.965], [4.78, 3.194, 1.073], [1.757, 5.703, -0.59], [0.219, 3.771, -0.741], [-3.022, -6.294, -0.388], [-1.5, -5.951, 0.483], [-1.552, -5.816, -1.282]],
 "forces": [[-8.247, 8.628, 0.334], [4.73, -8.533, 0.591], [3.218, -2.338, -1.726], [4.19, 4.119, -0.157], [-8.414, 0.646, 0.598], [2.651, 4.551, -0.333], [-2.822, -0.844, 0.617], [-2.1, 23.22, -8.573], [-6.806, -2.532, -2.737], [14.892, -2.44, 6.58], [-1.708, -0.88, -1.019], [-10.318, 1.07, -3.443], [4.513, -3.485, 1.343], [8.915, 6.168, -0.91], [-6.008, -2.001, 0.459], [-1.017, -4.304, -0.879], [6.239, 4.503, 5.02], [0.214, -3.394, -0.181], [0.42, -1.204, 0.117], [-1.469, 0.453, -0.339], [-1.768, 1.861, 1.755], [2.419, -2.073, -0.301], [1.206, -2.884, -0.122], [2.678, -18.648, 7.539], [2.65, 0.738, 0.849], [-0.459, 1.573, -0.267], [-1.649, 0.499, -0.63], [-4.862, -2.548, -0.275], [-1.178, 0.26, -3.391], [-0.109, -0.179, -0.517]],
 "work": [[1.813], [0.653], [0.392], [0.46], [0.174], [0.102], [0.121], [1.118], [0.264], [1.564], [-0.023], [-0.021], [0.42], [0.384], [0.648], [-0.037], [0.982], [-0.097], [-0.051], [0.031], [0.138], [0.253], [0.086], [1.53], [0.055], [0.005], [-0.048], [0.005], [0.092], [-0.035]]}

Sum of the work: 10.979 eV. Energy above the relaxed shape: 11.913 eV